## Bond lengths and angles (calculated, isolated molecules, atoms numbered as in the SMILES, hydrogens last)

### CN[C@H]1C[C@@H]2CCCSC[C@@H]2CN1

bond,length (Å)
C1-N2,1.457
N2-C3,1.448
C3-C4,1.525
C4-C5,1.534
C5-C6,1.540
C6-C7,1.525
C7-C8,1.528
C8-S9,1.808
S9-C10,1.809
C10-C11,1.525
C11-C12,1.530
C12-N13,1.459
N13-C3,1.458
C11-C5,1.542
C1-H14,1.086
C1-H15,1.088
C1-H16,1.097
N2-H17,1.011
C3-H18,1.102
C4-H19,1.094
C4-H20,1.094
C5-H21,1.096
C6-H22,1.089
C6-H23,1.093
C7-H24,1.091
C7-H25,1.094
C8-H26,1.089
C8-H27,1.091
C10-H28,1.092
C10-H29,1.092
C11-H30,1.099
C12-H31,1.092
C12-H32,1.091
N13-H33,1.016

angle,value (degrees)
C1-N2-C3,113.3
N2-C3-C4,109.8
N2-C3-N13,107.6
C4-C3-N13,112.7
C3-C4-C5,111.3
C4-C5-C6,110.3
C4-C5-C11,107.1
C6-C5-C11,114.7
C5-C6-C7,115.8
C6-C7-C8,115.2
C7-C8-S9,115.1
C8-S9-C10,98.0
S9-C10-C11,118.2
C10-C11-C12,112.4

### C#CSc1nnccc1C(N)=O

bond,length (Å)
C1#C2,1.209
C2-S3,1.686
S3-C4,1.782
C4:N5,1.330
N5:N6,1.329
N6:C7,1.330
C7:C8,1.391
C8:C9,1.380
C9-C10,1.508
C10-N11,1.354
C10=O12,1.215
C9:C4,1.403
C1-H13,1.062
C7-H14,1.080
C8-H15,1.081
N11-H16,1.005
N11-H17,1.005

angle,value (degrees)
C1-C2-S3,177.6
C2-S3-C4,100.7
S3-C4-N5,111.0
S3-C4-C9,125.2
N5-C4-C9,123.8
C4-N5-N6,120.2
N5-N6-C7,118.8
N6-C7-C8,123.4
C7-C8-C9,118.3
C8-C9-C10,116.7
C8-C9-C4,115.2
C10-C9-C4,128.1
C9-C10-N11,116.1
C9-C10-O12,119.9

### CC(=O)c1cncc(N(C)C)c1

bond,length (Å)
C1-C2,1.507
C2=O3,1.215
C2-C4,1.494
C4:C5,1.391
C5:N6,1.335
N6:C7,1.329
C7:C8,1.412
C8-N9,1.384
N9-C10,1.449
N9-C11,1.449
C8:C12,1.396
C12:C4,1.391
C1-H13,1.090
C1-H14,1.090
C1-H15,1.085
C5-H16,1.081
C7-H17,1.080
C10-H18,1.096
C10-H19,1.088
C10-H20,1.086
C11-H21,1.086
C11-H22,1.088
C11-H23,1.096
C12-H24,1.079

angle,value (degrees)
C1-C2-O3,121.1
C1-C2-C4,118.4
O3-C2-C4,120.4
C2-C4-C5,122.5
C2-C4-C12,118.5
C5-C4-C12,119.0
C4-C5-N6,122.5
C5-N6-C7,118.1
N6-C7-C8,124.4
C7-C8-N9,121.5
C7-C8-C12,116.2
N9-C8-C12,122.2
C8-N9-C10,117.3
C8-N9-C11,117.8

### CC(C)[C@H](CCl)N=O

bond,length (Å)
C1-C2,1.525
C2-C3,1.526
C2-C4,1.536
C4-C5,1.514
C5-Cl6,1.785
C4-N7,1.491
N7=O8,1.205
C1-H9,1.088
C1-H10,1.091
C1-H11,1.089
C2-H12,1.094
C3-H13,1.091
C3-H14,1.089
C3-H15,1.088
C4-H16,1.093
C5-H17,1.087
C5-H18,1.083

angle,value (degrees)
C1-C2-C3,110.0
C1-C2-C4,110.4
C3-C2-C4,111.3
C2-C4-C5,112.5
C2-C4-N7,106.8
C5-C4-N7,106.3
C4-C5-Cl6,111.0
C4-N7-O8,113.9

### O=C(c1ccncn1)[C@]1(CO)[C@H](S)[C@H]1NS(=O)(=O)[C@@H]1CCO1

bond,length (Å)
O1=C2,1.215
C2-C3,1.501
C3:C4,1.388
C4:C5,1.385
C5:N6,1.336
N6:C7,1.332
C7:N8,1.333
C2-C9,1.499
C9-C10,1.515
C10-O11,1.412
C9-C12,1.514
C12-S13,1.784
C12-C14,1.491
C14-N15,1.440
N15-S16,1.637
S16=O17,1.432
S16=O18,1.426
S16-C19,1.794
C19-C20,1.532
C20-C21,1.535
C21-O22,1.459
N8:C3,1.334
C14-C9,1.516
O22-C19,1.422
C4-H23,1.079
C5-H24,1.082
C7-H25,1.081
C10-H26,1.085
C10-H27,1.092
O11-H28,0.964
C12-H29,1.083
S13-H30,1.338
C14-H31,1.084
N15-H32,1.013
C19-H33,1.090
C20-H34,1.085
C20-H35,1.085
C21-H36,1.086
C21-H37,1.087

angle,value (degrees)
O1-C2-C3,118.9
O1-C2-C9,122.3
C3-C2-C9,118.8
C2-C3-C4,119.7
C2-C3-N8,117.8
C4-C3-N8,122.5
C3-C4-C5,116.4
C4-C5-N6,122.4
C5-N6-C7,115.9
N6-C7-N8,127.1
C7-N8-C3,115.8
C2-C9-C10,116.2
C2-C9-C12,117.0
C2-C9-C14,113.9

### C=CC[C@H](c1nc[nH]n1)n1cnnc1N

bond,length (Å)
C1=C2,1.332
C2-C3,1.497
C3-C4,1.536
C4-C5,1.496
C5:N6,1.365
N6:C7,1.317
C7:N8,1.339
N8:N9,1.351
C4-N10,1.455
N10:C11,1.373
C11:N12,1.298
N12:N13,1.388
N13:C14,1.307
C14-N15,1.383
N9:C5,1.320
C14:N10,1.368
C1-H16,1.080
C1-H17,1.082
C2-H18,1.085
C3-H19,1.088
C3-H20,1.092
C4-H21,1.090
C7-H22,1.076
N8-H23,1.004
C11-H24,1.076
N15-H25,1.009
N15-H26,1.014

angle,value (degrees)
C1-C2-C3,123.2
C2-C3-C4,111.5
C3-C4-C5,111.7
C3-C4-N10,111.7
C5-C4-N10,111.7
C4-C5-N6,123.7
C4-C5-N9,121.7
N6-C5-N9,114.6
C5-N6-C7,102.9
N6-C7-N8,109.8
C7-N8-N9,110.5
N8-N9-C5,102.2
C4-N10-C11,125.7
C4-N10-C14,130.4